Tautomers, calculated (gas phase, 298.15 K, ±0.5 kcal/mol):

tautomer A: tautomer B, ΔH (A to B) (kcal/mol), ΔG (A to B) (kcal/mol), B at equilibrium (%)
N=C1C=CC(=C(O)O)C=C1: Nc1ccc(C(=O)O)cc1, -41.3, -41.0, >99
N=C1C=CC(C(=O)O)C=C1: Nc1ccc(C(=O)O)cc1, -30.9, -30.6, >99
O=c1ncc(C(F)(F)F)c[nH]1: Oc1ncc(C(F)(F)F)cn1, -2.5, -2.2, 98
CC(=O)N=CC=CNc1ccc(Cl)cc1: CC(=O)NC=CC=Nc1ccc(Cl)cc1, -4.8, -5.2, >99
C=C(O)NC=CC=Nc1ccc(Cl)cc1: CC(=O)NC=CC=Nc1ccc(Cl)cc1, -20.8, -21.8, >99
CC(O)=NC=CC=Nc1ccc(Cl)cc1: CC(=O)NC=CC=Nc1ccc(Cl)cc1, -14.8, -14.8, >99
C=C(O)N=CCC=Nc1ccc(Cl)cc1: CC(=O)NC=CC=Nc1ccc(Cl)cc1, -29.6, -30.1, >99
C=C(O)NCNc1ccccc1: CC(=O)NCNc1ccccc1, -25.8, -26.6, >99
CC(O)=NCNc1ccccc1: CC(=O)NCNc1ccccc1, -12.8, -13.8, >99